**Calculated molecules in contact (gas phase, best geometry found, against the relaxed molecules far apart, machine-learned potential, ±0.1 kcal/mol)**

pair: energy gained on contact (kcal/mol)
CCCBr with ethylene (C=C): 2.6
thiophene (c1ccsc1) with acetaldehyde (CC=O): 3.7
water (O) with cyclopentadiene (C1=CCC=C1): 3.8
CC/C=N/C with ammonia (N): 4.3
CBP(C)C with chloroform (ClC(Cl)Cl): 5.2
O=C=NCCF with dimethylamine (CNC): 6.1
CC(=O)Br with hydrogen fluoride (F): 6.7
O=C(F)CCO with dimethylamine (CNC): 9.9